## Reaction thermochemistry, calculated (isolated molecules, 298.15 K, from a machine-learned potential, ±0.7 kcal/mol)

| reaction | type | heat of reaction (kcal/mol) |
| --- | --- | --- |
| CS(=O)(=O)COC(=O)C(N)Cl + chlorine (ClCl) ⇌ CS(=O)(=O)COC(=O)C(N)(Cl)Cl + hydrogen chloride (Cl) | chlorination of a saturated carbon | -23.1 |
| CS(=O)(=O)COC(=O)C(N)Cl + water (O) ⇌ CS(=O)(=O)CO + NC(Cl)C(=O)O | hydrolysis of the C(=O)-O bond | -0.1 |